Calculated geometry of CC#CC/C(=N\C)c1ccncc1, C11H12N2 (isolated molecules, Å, at the energy minimum):

Rotational constants (GHz): 1.111, 0.518, 0.385

25
CC#CC/C(=N\C)c1ccncc1
C 0.705 -0.062 -0.761
C 1.825 1.776 -1.706
H 1.010 2.457 -1.451
C -1.386 1.221 -0.519
H -1.191 -0.543 -1.643
H 2.769 2.286 -1.542
C -0.404 -2.935 1.431
C 1.859 -3.031 1.247
H -2.439 3.845 1.013
C 0.702 -1.274 0.100
C -2.720 2.804 1.162
H -0.411 0.861 -2.341
N 1.805 0.564 -0.902
C -0.612 0.349 -1.402
H -1.309 -3.358 1.849
H 2.833 -1.518 0.062
H 1.755 1.534 -2.769
H -2.503 2.538 2.194
H -3.793 2.716 1.005
C -1.989 1.937 0.243
N 0.733 -3.553 1.749
C 1.898 -1.908 0.435
H 2.775 -3.542 1.511
C -0.476 -1.810 0.616
H -1.437 -1.357 0.418